Calculated conformers (isolated molecules, atoms numbered as in the SMILES, hydrogens last, ±0.1 kcal/mol)

CC(C)C[C@H](Br)c1ccc(Cl)cc1

| conformer | shape | relative energy (kcal/mol) |
| --- | --- | --- |
| 1 | C1-C2-C4-C5 -177°; C2-C4-C5-Br6 -179°; C4-C5-C7-C8 -128° | 0.00 |
| 2 | C1-C2-C4-C5 -54°; C2-C4-C5-Br6 -59°; C4-C5-C7-C8 57° | 0.17 |
| 3 | C1-C2-C4-C5 -73°; C2-C4-C5-Br6 -167°; C4-C5-C7-C8 -125° | 1.56 |
| 4 | C1-C2-C4-C5 52°; C2-C4-C5-Br6 -171°; C4-C5-C7-C8 -124° | 1.90 |
| 5 | C1-C2-C4-C5 -175°; C2-C4-C5-Br6 -90°; C4-C5-C7-C8 -133° | 2.87 |

C=C(C)[C@H](N)C(=O)O

| conformer | shape | relative energy (kcal/mol) |
| --- | --- | --- |
| 1 | C1-C2-C4-N5 18°; C2-C4-N5-H15 40°; C2-C4-C6-O7 -78°; C4-C6-O8-H17 4°; hydrogen bond O8-H···N5 1.94 Å | 0.00 |
| 2 | C1-C2-C4-N5 -113°; C2-C4-N5-H15 78°; C2-C4-C6-O7 -34°; C4-C6-O8-H17 -4°; hydrogen bond O8-H···N5 1.92 Å | 0.90 |
| 3 | C1-C2-C4-N5 -119°; C2-C4-N5-H15 154°; C2-C4-C6-O7 -76°; C4-C6-O8-H17 4°; hydrogen bond O8-H···N5 1.92 Å | 0.91 |
| 4 | C1-C2-C4-N5 -4°; C2-C4-N5-H15 171°; C2-C4-C6-O7 87°; C4-C6-O8-H17 179° | 1.40 |
| 5 | C1-C2-C4-N5 -120°; C2-C4-N5-H15 -178°; C2-C4-C6-O7 -17°; C4-C6-O8-H17 178° | 2.20 |

17
C=C(C)[C@H](N)C(=O)O conformer 1, 0.00 kcal/mol
C -1.097 -0.580 1.307
C -0.619 -0.501 0.063
C -1.416 -0.893 -1.143
C 0.772 0.022 -0.227
N 1.624 0.010 0.959
C 0.626 1.467 -0.725
O 0.292 1.741 -1.845
O 0.867 2.391 0.208
H -2.096 -0.952 1.484
H -0.524 -0.266 2.167
H -1.473 -0.063 -1.848
H -2.422 -1.193 -0.861
H -0.935 -1.722 -1.664
H 1.182 -0.546 -1.065
H 1.464 -0.831 1.497
H 2.600 0.021 0.693
H 1.154 1.895 0.998

17
C=C(C)[C@H](N)C(=O)O conformer 2, 0.90 kcal/mol
C -0.488 -1.516 1.427
C -0.287 -0.780 0.333
C -0.644 -1.258 -1.042
C 0.312 0.598 0.445
N -0.591 1.703 0.090
C 1.602 0.726 -0.379
O 2.377 -0.176 -0.528
O 1.805 1.948 -0.883
H -0.931 -2.500 1.366
H -0.201 -1.158 2.406
H -1.347 -0.585 -1.537
H 0.249 -1.318 -1.664
H -1.104 -2.242 -1.000
H 0.624 0.761 1.478
H -1.233 1.884 0.848
H -1.153 1.455 -0.716
H 1.009 2.460 -0.645

17
C=C(C)[C@H](N)C(=O)O conformer 3, 0.91 kcal/mol
C -0.404 -2.062 -0.372
C 0.011 -0.795 -0.352
C 1.010 -0.251 -1.330
C -0.525 0.158 0.690
N -1.223 1.277 0.039
C 0.645 0.709 1.516
O 1.197 0.070 2.366
O 1.016 1.950 1.182
H -0.031 -2.758 -1.110
H -1.111 -2.435 0.356
H 1.301 -1.016 -2.045
H 0.608 0.602 -1.877
H 1.907 0.096 -0.813
H -1.156 -0.402 1.380
H -1.917 1.671 0.659
H -1.709 0.953 -0.786
H 0.381 2.233 0.497

17
C=C(C)[C@H](N)C(=O)O conformer 4, 1.40 kcal/mol
C 0.153 -1.968 -0.624
C 0.458 -0.766 -0.138
C 1.828 -0.169 -0.275
C -0.573 0.064 0.606
N -1.881 -0.559 0.611
C -0.616 1.460 -0.008
O -1.296 1.771 -0.950
O 0.197 2.329 0.625
H -0.831 -2.391 -0.498
H 0.903 -2.552 -1.139
H 2.223 0.139 0.694
H 1.818 0.719 -0.909
H 2.511 -0.891 -0.715
H -0.232 0.177 1.637
H -2.495 -0.060 1.241
H -2.287 -0.476 -0.313
H 0.118 3.170 0.155

Nc1ccc(C(=O)CCC(=O)C=O)cc1

| conformer | shape | relative energy (kcal/mol) |
| --- | --- | --- |
| 1 | H16-N1-C2-C3 -24°; C4-C5-C6-O7 177°; C5-C6-C8-C9 -173°; C6-C8-C9-C10 -60°; C8-C9-C10-O11 -49° | 0.00 |
| 2 | H16-N1-C2-C3 24°; C4-C5-C6-O7 3°; C5-C6-C8-C9 173°; C6-C8-C9-C10 60°; C8-C9-C10-O11 48° | 0.04 |
| 3 | H16-N1-C2-C3 24°; C4-C5-C6-O7 -174°; C5-C6-C8-C9 165°; C6-C8-C9-C10 46°; C8-C9-C10-O11 -148° | 1.10 |
| 4 | H16-N1-C2-C3 -23°; C4-C5-C6-O7 1°; C5-C6-C8-C9 179°; C6-C8-C9-C10 179°; C8-C9-C10-O11 0° | 1.61 |

C=CNN(c1nnsc1B(O)O)C(F)F

| conformer | shape | relative energy (kcal/mol) |
| --- | --- | --- |
| 1 | C1-C2-N3-N4 138°; C2-N3-N4-C5 -89°; N3-N4-C5-N6 -53°; S8-C9-B10-O11 178°; C9-B10-O11-H20 1° | 0.00 |
| 2 | C1-C2-N3-N4 -15°; C2-N3-N4-C5 -90°; N3-N4-C5-N6 -42°; S8-C9-B10-O11 0°; C9-B10-O11-H20 180° | 0.04 |
| 3 | C1-C2-N3-N4 -17°; C2-N3-N4-C5 -83°; N3-N4-C5-N6 -24°; S8-C9-B10-O11 -175°; C9-B10-O11-H20 -177° | 4.04 |
| 4 | C1-C2-N3-N4 18°; C2-N3-N4-C5 54°; N3-N4-C5-N6 -145°; S8-C9-B10-O11 -166°; C9-B10-O11-H20 177°; hydrogen bond N3-H···O11 2.12 Å | 4.13 |
| 5 | C1-C2-N3-N4 -18°; C2-N3-N4-C5 147°; N3-N4-C5-N6 119°; S8-C9-B10-O11 155°; C9-B10-O11-H20 177° | 8.77 |

CP(C)[C@H]1CCC[C@H](Br)C1

| conformer | shape | relative energy (kcal/mol) |
| --- | --- | --- |
| 1 | C1-P2-C4-C5 68°; P2 on C4 equatorial; Br9 on C8 axial | 0.00 |
| 2 | C1-P2-C4-C5 168°; P2 on C4 axial; Br9 on C8 equatorial | 0.93 |
| 3 | C1-P2-C4-C5 -100°; P2 on C4 axial; Br9 on C8 equatorial | 3.78 |
| 4 | C1-P2-C4-C5 68°; P2 on C4 axial; Br9 on C8 equatorial | 4.20 |
| 5 | C1-P2-C4-C5 175° | 5.97 |

CP(C)[C@H]1CCC[C@@H](Br)C1

| conformer | shape | relative energy (kcal/mol) |
| --- | --- | --- |
| 1 | C1-P2-C4-C5 69°; P2 on C4 equatorial; Br9 on C8 equatorial | 0.00 |
| 2 | C1-P2-C4-C5 178°; P2 on C4 equatorial; Br9 on C8 equatorial | 0.74 |
| 3 | C1-P2-C4-C5 -46°; P2 on C4 equatorial; Br9 on C8 equatorial | 1.01 |
| 4 | C1-P2-C4-C5 177° | 5.99 |
| 5 | C1-P2-C4-C5 74° | 6.69 |